Computed geometry (isolated molecules, Å, at the energy minimum)

12
C2H5BrN2O2
C -0.5534 -0.6815 1.1864
O -0.0688 1.0096 -0.3949
C 1.1353 0.9853 -1.1594
H -1.1931 -0.7871 -0.7311
H 0.8744 1.4077 -2.1256
N -0.9631 -1.3701 0.0602
H 1.4912 -0.0373 -1.2757
N 0.1979 0.4606 0.8755
O -0.6959 -1.0390 2.3279
H 0.0702 1.1720 1.5831
Br -2.1970 -2.7113 0.3345
H 1.9025 1.5912 -0.6811
SMILES: CONC(=O)NBr

15
C3H6F2N2O2
C -1.0383 1.1696 1.9533
N -0.3803 -0.8502 1.0721
N 0.4596 -0.0456 -0.9335
O 0.0871 0.3683 1.5953
C 0.9236 -0.1842 -2.2505
C 0.0553 -1.1424 -0.2215
H 0.6629 0.8002 -0.4271
H -0.1662 -1.6061 1.7086
H -0.6232 2.0963 2.3392
F 0.3579 0.7593 -3.0404
H 0.6992 -1.1751 -2.6283
O -0.0093 -2.2701 -0.6545
H -1.6290 0.6762 2.7228
H -1.6604 1.3659 1.0814
F 2.2612 0.0379 -2.3168
SMILES: CONC(=O)NC(F)F